**Calculated proton affinities (gas phase, 298.15 K, from a machine-learned potential, ±0.5 kcal/mol)**

COC(=O)C=CCCO:

ion formed: atom, proton affinity (kcal/mol)
COC(=[OH+])C=CCCO: O, 204.8

O=C1OCC1C(F)F:

[OH+]=C1OCC1C(F)F: O, 183.8

C#CCCN=CC=C:

C#CCC[NH+]=CC=C: N, 226.6

N#CCCC(N)=O:

N#CCCC(N)=[OH+]: O, 203.5
[NH+]#CCCC(N)=O: N, 190.0

CCC(=O)C1CCCS1:

CCC(=O)C1CCC[SH+]1: S, 206.9
CCC(=[OH+])C1CCCS1: O, 206.7

C=C(O)CCC:

C=C([OH2+])CCC: O, 179.7

OB(O)c1nnco1:

OB(O)c1[nH+]nco1: N, 208.9
OB(O)c1n[nH+]co1: N, 204.6
OB([OH2+])c1nnco1: O, 168.5

C=CCC=NCC=O:

C=CCC=[NH+]CC=O: N, 224.3